## Computed enthalpies of homolysis of COC1CCN(Br)C1 (gas phase, 298.15 K, some bonds left out, from a machine-learned potential, ±1.9 kJ/mol)

bond	radicals formed	enthalpy of homolysis (kJ/mol)
C-H	COC1[CH]CN(Br)C1 + [H] (hydrogen atom)	416.3
C-H	[CH2]OC1CCN(Br)C1 + [H] (hydrogen atom)	402.1
C-H	CO[C]1CCN(Br)C1 + [H] (hydrogen atom)	397.0
C-O	C[O] (methoxy radical) + BrN1C[CH]CC1	354.5
C-O	[CH3] (methyl radical) + [O]C1CCN(Br)C1	349.1
Br-N	COC1CC[N]C1 + [Br] (bromine atom)	191.9